# Computed bond lengths and angles (gas phase, atoms numbered as in the SMILES, hydrogens last)

## CC(=O)CCN(C=O)CBr

bond: length (Å)
- C1-C2: 1.502
- C2=O3: 1.213
- C2-C4: 1.517
- C4-C5: 1.522
- C5-N6: 1.457
- N6-C7: 1.371
- C7=O8: 1.209
- N6-C9: 1.408
- C9-Br10: 2.000

angle: value (degrees)
- C1-C2-O3: 122.3
- C1-C2-C4: 116.2
- O3-C2-C4: 121.5
- C2-C4-C5: 113.8
- C4-C5-N6: 114.0
- C5-N6-C7: 119.3
- C5-N6-C9: 121.2
- C7-N6-C9: 118.9
- N6-C7-O8: 124.8
- N6-C9-Br10: 113.6

## CC(=O)CCN(C=O)CC#N

bond: length (Å)
- C1-C2: 1.500
- C2=O3: 1.213
- C2-C4: 1.519
- C4-C5: 1.523
- C5-N6: 1.453
- N6-C7: 1.362
- C7=O8: 1.212
- N6-C9: 1.446
- C9-C10: 1.473
- C10#N11: 1.156

angle: value (degrees)
- C1-C2-O3: 122.6
- C1-C2-C4: 116.3
- O3-C2-C4: 121.2
- C2-C4-C5: 114.0
- C4-C5-N6: 114.2
- C5-N6-C7: 121.6
- C5-N6-C9: 120.7
- C7-N6-C9: 117.7
- N6-C7-O8: 124.6
- N6-C9-C10: 111.6
- C9-C10-N11: 177.1

## CC(=O)CCN(C=O)CC(C)=O

bond: length (Å)
- C1-C2: 1.501
- C2=O3: 1.216
- C2-C4: 1.511
- C4-C5: 1.521
- C5-N6: 1.455
- N6-C7: 1.358
- C7=O8: 1.214
- N6-C9: 1.438
- C9-C10: 1.525
- C10-C11: 1.500
- C10=O12: 1.210

angle: value (degrees)
- C1-C2-O3: 121.9
- C1-C2-C4: 116.4
- O3-C2-C4: 121.8
- C2-C4-C5: 114.0
- C4-C5-N6: 113.3
- C5-N6-C7: 118.1
- C5-N6-C9: 120.7
- C7-N6-C9: 119.5
- N6-C7-O8: 124.6
- N6-C9-C10: 114.1
- C9-C10-C11: 115.8
- C9-C10-O12: 121.1
- C11-C10-O12: 123.2

## CC(=O)CCN(C=O)CCC#N

bond: length (Å)
- C1-C2: 1.501
- C2=O3: 1.213
- C2-C4: 1.518
- C4-C5: 1.518
- C5-N6: 1.454
- N6-C7: 1.359
- C7=O8: 1.218
- N6-C9: 1.450
- C9-C10: 1.532
- C10-C11: 1.460
- C11#N12: 1.156

angle: value (degrees)
- C1-C2-O3: 122.6
- C1-C2-C4: 116.4
- O3-C2-C4: 120.9
- C2-C4-C5: 112.6
- C4-C5-N6: 113.7
- C5-N6-C7: 121.0
- C5-N6-C9: 120.3
- C7-N6-C9: 117.3
- N6-C7-O8: 123.3
- N6-C9-C10: 113.2
- C9-C10-C11: 112.2
- C10-C11-N12: 178.0

## CC(=O)CCN(C=O)CF

bond: length (Å)
- C1-C2: 1.504
- C2=O3: 1.213
- C2-C4: 1.512
- C4-C5: 1.518
- C5-N6: 1.458
- N6-C7: 1.362
- C7=O8: 1.213
- N6-C9: 1.415
- C9-F10: 1.393

angle: value (degrees)
- C1-C2-O3: 121.9
- C1-C2-C4: 116.3
- O3-C2-C4: 121.8
- C2-C4-C5: 113.5
- C4-C5-N6: 112.2
- C5-N6-C7: 118.6
- C5-N6-C9: 120.1
- C7-N6-C9: 120.3
- N6-C7-O8: 124.1
- N6-C9-F10: 110.8